# Reaction enthalpies from bond strengths (computed, gas phase, 298.15 K, bond dissociation enthalpies in kJ/mol, machine-learned potential, ±1.8 kJ/mol)

COc1cnc[nH]1 + hydrogen, [H][H] → Oc1cnc[nH]1 + methane, C; broken O-C in COc1cnc[nH]1 205.0, H-H in hydrogen, [H][H] 435.4; formed O-H in Oc1cnc[nH]1 293.6, C-H in methane, C 438.0; ΔH 640.4 - 731.6 = -91.2 kJ/mol